## Conformers (computed, isolated molecules, atoms numbered as in the SMILES, hydrogens last, ±0.1 kcal/mol)

### N#Cc1ccc([C@@H](NCl)C(=O)O)cc1

conformer	shape	energy above the lowest (kcal/mol)
1	C5-C6-C7-N8 -75°; C6-C7-N8-Cl9 -175°; C6-C7-C10-O11 -87°; C7-C10-O12-H19 -177°	0.00
2	C5-C6-C7-N8 -65°; C6-C7-N8-Cl9 -53°; C6-C7-C10-O11 -88°; C7-C10-O12-H19 -176°	0.87
3	C5-C6-C7-N8 125°; C6-C7-N8-Cl9 -171°; C6-C7-C10-O11 -85°; C7-C10-O12-H19 -176°	1.68
4	C5-C6-C7-N8 -41°; C6-C7-N8-Cl9 -70°; C6-C7-C10-O11 13°; C7-C10-O12-H19 -179°	2.00
5	C5-C6-C7-N8 -96°; C6-C7-N8-Cl9 62°; C6-C7-C10-O11 -145°; C7-C10-O12-H19 175°	2.46

### N#Cc1ccc(N[C@@H](Br)C(=O)O)cc1

conformer	shape	energy above the lowest (kcal/mol)
1	C5-C6-N7-C8 -172°; C6-N7-C8-Br9 67°; N7-C8-C10-O11 -23°; C8-C10-O12-H19 177°	0.00
2	C5-C6-N7-C8 10°; C6-N7-C8-Br9 69°; N7-C8-C10-O11 143°; C8-C10-O12-H19 -179°	1.85
3	C5-C6-N7-C8 3°; C6-N7-C8-Br9 69°; N7-C8-C10-O11 -1°; C8-C10-O12-H19 16°	3.45

### N#Cc1ccc(N[C@@H](C(=O)O)C2CC2)cc1

conformer	shape	energy above the lowest (kcal/mol)
1	C5-C6-N7-C8 21°; C6-N7-C8-C9 143°; N7-C8-C9-O10 6°; C8-C9-O11-H21 -179°; N7-C8-C12-C13 -48°; hydrogen bond N7-H···O10 2.15 Å	0.00
2	C5-C6-N7-C8 20°; C6-N7-C8-C9 59°; N7-C8-C9-O10 38°; C8-C9-O11-H21 -179°; N7-C8-C12-C13 -145°	1.81
3	C5-C6-N7-C8 17°; C6-N7-C8-C9 56°; N7-C8-C9-O10 -137°; C8-C9-O11-H21 178°; N7-C8-C12-C13 155°	1.88